# Vibrations of CS(=O)(=O)[C@H]1CCCCCC[C@H]1F, C9H17FO2S, computed (gas phase, harmonic)

Vibrational wavenumbers, cm⁻¹: 58, 81, 117, 136, 174, 190, 213, 230, 250, 267, 308, 317, 340, 344, 405, 427, 476, 491, 526, 559, 688, 711, 750, 795, 806, 832, 850, 876, 901, 969, 978, 983, 993, 995, 1051, 1063, 1093, 1128, 1138, 1146, 1162, 1188, 1212, 1242, 1249, 1293, 1310, 1320, 1333, 1356, 1362, 1373, 1377, 1381, 1397, 1405, 1412, 1414, 1428, 1458, 1465, 1481, 1486, 1496, 1499, 1507, 1531, 3022, 3030, 3032, 3043, 3046, 3059, 3062, 3068, 3069, 3070, 3078, 3087, 3092, 3104, 3128, 3170, 3196
Zero-point energy: 7.076 eV
Entropy at 298.15 K (vibrations below 60 cm^-1 counted as 60): 470.4 J/(mol K)
Rotational constants (GHz): 1.190, 0.515, 0.431